Conformers, computed (isolated molecules, atoms numbered as in the SMILES, hydrogens last, ±0.004 eV):

**C#C[C@H]1CC[C@H](OC)[C@@H](OC)C1**

| conformer | shape | relative energy (eV) |
| --- | --- | --- |
| 1 | C5-C6-O7-C8 144°; C6-C9-O10-C11 -159°; C2 on C3 equatorial; O7 on C6 equatorial; O10 on C9 equatorial | 0.000 |
| 2 | C5-C6-O7-C8 79°; C6-C9-O10-C11 -95°; C2 on C3 equatorial; O7 on C6 equatorial; O10 on C9 equatorial | 0.004 |
| 3 | C5-C6-O7-C8 137°; C6-C9-O10-C11 -102°; C2 on C3 equatorial; O7 on C6 equatorial; O10 on C9 equatorial | 0.017 |
| 4 | C5-C6-O7-C8 78°; C6-C9-O10-C11 47°; C2 on C3 equatorial; O7 on C6 equatorial; O10 on C9 equatorial | 0.105 |
| 5 | C5-C6-O7-C8 -79°; C6-C9-O10-C11 -161°; C2 on C3 equatorial; O7 on C6 equatorial; O10 on C9 equatorial | 0.109 |

**C#C[C@H]1CC[C@@H](OC)[C@@H](OC)C1**

| conformer | shape | relative energy (eV) |
| --- | --- | --- |
| 1 | C5-C6-O7-C8 -151°; C6-C9-O10-C11 -164°; C2 on C3 equatorial; O7 on C6 axial; O10 on C9 equatorial | 0.000 |
| 2 | C5-C6-O7-C8 -154°; C6-C9-O10-C11 -75°; C2 on C3 equatorial; O7 on C6 axial; O10 on C9 equatorial | 0.006 |
| 3 | C5-C6-O7-C8 -88°; C6-C9-O10-C11 -166°; C2 on C3 equatorial; O7 on C6 axial; O10 on C9 equatorial | 0.043 |
| 4 | C5-C6-O7-C8 -78°; C6-C9-O10-C11 86°; C2 on C3 equatorial; O7 on C6 axial; O10 on C9 equatorial | 0.085 |
| 5 | C5-C6-O7-C8 -67°; C6-C9-O10-C11 -80° | 0.232 |

**CN(C)CNS(=O)(=O)c1cccc(C(C)(C)C)c1**

| conformer | shape | relative energy (eV) |
| --- | --- | --- |
| 1 | C1-N2-C4-N5 64°; N2-C4-N5-S6 -123°; C4-N5-S6-O7 179°; N5-S6-C9-C10 -85°; C12-C13-C14-C15 -179° | 0.000 |
| 2 | C1-N2-C4-N5 -64°; N2-C4-N5-S6 123°; C4-N5-S6-O7 21°; N5-S6-C9-C10 -78°; C12-C13-C14-C15 -180° | 0.010 |
| 3 | C1-N2-C4-N5 -70°; N2-C4-N5-S6 165°; C4-N5-S6-O7 -54°; N5-S6-C9-C10 86°; C12-C13-C14-C15 120° | 0.016 |
| 4 | C1-N2-C4-N5 -63°; N2-C4-N5-S6 133°; C4-N5-S6-O7 32°; N5-S6-C9-C10 107°; C12-C13-C14-C15 57° | 0.017 |
| 5 | C1-N2-C4-N5 167°; N2-C4-N5-S6 165°; C4-N5-S6-O7 175°; N5-S6-C9-C10 88°; C12-C13-C14-C15 179° | 0.021 |

**COCSC(=O)CCC(C)=O**

| conformer | shape | relative energy (eV) |
| --- | --- | --- |
| 1 | C1-O2-C3-S4 71°; O2-C3-S4-C5 -99°; C3-S4-C5-O6 -4°; S4-C5-C7-C8 -158°; C5-C7-C8-C9 62° | 0.000 |
| 2 | C1-O2-C3-S4 -73°; O2-C3-S4-C5 100°; C3-S4-C5-O6 1°; S4-C5-C7-C8 -163°; C5-C7-C8-C9 66° | 0.031 |
| 3 | C1-O2-C3-S4 -72°; O2-C3-S4-C5 100°; C3-S4-C5-O6 2°; S4-C5-C7-C8 -175°; C5-C7-C8-C9 -176° | 0.077 |

**C[S@](=O)[C@H](CC(F)(F)F)C(=O)O**

| conformer | shape | relative energy (eV) |
| --- | --- | --- |
| 1 | C1-S2-C4-C5 177°; S2-C4-C5-C6 80°; C4-C5-C6-F7 177°; S2-C4-C10-O11 -139°; C4-C10-O12-H19 -12°; hydrogen bond O12-H···O3 1.70 Å | 0.000 |
| 2 | C1-S2-C4-C5 59°; S2-C4-C5-C6 154°; C4-C5-C6-F7 -63°; S2-C4-C10-O11 90°; C4-C10-O12-H19 178° | 0.012 |
| 3 | C1-S2-C4-C5 177°; S2-C4-C5-C6 172°; C4-C5-C6-F7 -56°; S2-C4-C10-O11 -129°; C4-C10-O12-H19 -15°; hydrogen bond O12-H···O3 1.76 Å | 0.024 |
| 4 | C1-S2-C4-C5 -74°; S2-C4-C5-C6 124°; C4-C5-C6-F7 179°; S2-C4-C10-O11 136°; C4-C10-O12-H19 14°; hydrogen bond O12-H···O3 1.73 Å | 0.055 |
| 5 | C1-S2-C4-C5 -177°; S2-C4-C5-C6 162°; C4-C5-C6-F7 178°; S2-C4-C10-O11 -88°; C4-C10-O12-H19 -177° | 0.077 |

**C[S@](=O)[C@@H](CC(F)(F)F)C(=O)O**

| conformer | shape | relative energy (eV) |
| --- | --- | --- |
| 1 | C1-S2-C4-C5 -67°; S2-C4-C5-C6 -53°; C4-C5-C6-F7 -47°; S2-C4-C10-O11 -137°; C4-C10-O12-H19 -12°; hydrogen bond O12-H···O3 1.67 Å | 0.000 |
| 2 | C1-S2-C4-C5 -72°; S2-C4-C5-C6 -136°; C4-C5-C6-F7 -57°; S2-C4-C10-O11 -130°; C4-C10-O12-H19 -14°; hydrogen bond O12-H···O3 1.75 Å | 0.017 |
| 3 | C1-S2-C4-C5 173°; S2-C4-C5-C6 -165°; C4-C5-C6-F7 -58°; S2-C4-C10-O11 -70°; C4-C10-O12-H19 180° | 0.073 |
| 4 | C1-S2-C4-C5 -60°; S2-C4-C5-C6 -153°; C4-C5-C6-F7 64°; S2-C4-C10-O11 -84°; C4-C10-O12-H19 -176° | 0.096 |
| 5 | C1-S2-C4-C5 -86°; S2-C4-C5-C6 51°; C4-C5-C6-F7 53°; S2-C4-C10-O11 -141°; C4-C10-O12-H19 -6°; hydrogen bond O12-H···O3 1.72 Å | 0.116 |